Reaction energies (computed, isolated molecules, 298.15 K, ±2 kJ/mol)

reaction	ΔH (kJ/mol)
CC(=O)OC=CO + Cl (hydrogen chloride) = CC(=O)OC(Cl)CO	-53.3